# Reaction thermochemistry, calculated (gas phase, 298.15 K, machine-learned potential, ±5 kJ/mol)

| reaction | ΔH (kJ/mol) | Gibbs energy of reaction (kJ/mol) | log10 K |
| --- | --- | --- | --- |
| Cc1cc(Br)nnc1CC(=O)c1cccc(C(C)(C)C)c1 + CN ⇌ CN=C(Cc1nnc(Br)cc1C)c1cccc(C(C)(C)C)c1 + O | 0.7 | 7.3 | -1.3 |
| Cc1cc(Br)nnc1CC(=O)c1cccc(C(C)(C)C)c1 + ClCl ⇌ Cc1cc(Br)nnc1CC(=O)c1cc(Cl)cc(C(C)(C)C)c1 + Cl | -123.0 | -119.2 | 20.9 |
| Cc1cc(Br)nnc1CC(=O)c1cccc(C(C)(C)C)c1 + C ⇌ CC(=O)c1cccc(C(C)(C)C)c1 + Cc1cc(Br)nnc1C | 15.0 | -2.6 | 0.5 |
| Cc1cc(Br)nnc1CC(=O)c1cccc(C(C)(C)C)c1 + ClCl ⇌ Cc1cc(Br)nnc1CC(=O)c1cccc(C(C)(C)C)c1Cl + Cl | -82.8 | -79.6 | 13.9 |
| Cc1cc(Br)nnc1CC(=O)c1cccc(C(C)(C)C)c1 + ClCl ⇌ CC(C)(C)c1cccc(C(=O)Cc2nnc(Br)cc2CCl)c1 + Cl | -104.9 | -100.9 | 17.7 |
| Cc1cc(Br)nnc1CC(=O)c1cccc(C(C)(C)C)c1 + O ⇌ Cc1cc(Br)nnc1CC(O)(O)c1cccc(C(C)(C)C)c1 | -21.4 | 28.1 | -4.9 |
| Cc1cc(Br)nnc1CC(=O)c1cccc(C(C)(C)C)c1 + ClCl ⇌ Cc1cc(Br)nnc1C(Cl)C(=O)c1cccc(C(C)(C)C)c1 + Cl | -95.0 | -92.5 | 16.2 |
| Cc1cc(Br)nnc1CC(=O)c1cccc(C(C)(C)C)c1 + NO ⇌ Cc1cc(Br)nnc1CC(=NO)c1cccc(C(C)(C)C)c1 + O | -44.5 | -36.5 | 6.4 |